## Conformers (computed, gas phase, atoms numbered as in the SMILES, hydrogens last, machine-learned potential, ±0.1 kcal/mol)

### NN[C@@H]1OCS[C@H]1NO

| conformer | shape | relative energy (kcal/mol) |
| --- | --- | --- |
| 1 | H10-N1-N2-C3 -28°; N1-N2-C3-O4 54°; S6-C7-N8-O9 54°; C7-N8-O9-H18 131° | 0.00 |
| 2 | H10-N1-N2-C3 -28°; N1-N2-C3-O4 53°; S6-C7-N8-O9 -64°; C7-N8-O9-H18 -123° | 0.98 |
| 3 | H10-N1-N2-C3 82°; N1-N2-C3-O4 -72°; S6-C7-N8-O9 -161°; C7-N8-O9-H18 -129° | 1.06 |
| 4 | H10-N1-N2-C3 -77°; N1-N2-C3-O4 61°; S6-C7-N8-O9 -74°; C7-N8-O9-H18 111° | 1.35 |
| 5 | H10-N1-N2-C3 -96°; N1-N2-C3-O4 -80°; S6-C7-N8-O9 -55°; C7-N8-O9-H18 56° | 2.47 |

### NN[C@@H]1S[C@@H](N)[C@H]([N+](=O)[O-])C[C@H](C=O)S1

| conformer | shape | relative energy (kcal/mol) |
| --- | --- | --- |
| 1 | H16-N1-N2-C3 149°; N1-N2-C3-S4 -171°; S4-C5-N6-H21 -169°; C5-C7-N8-O9 143°; C11-C12-C13-O14 -4°; hydrogen bond N6-H···O10 2.30 Å | 0.00 |
| 2 | H16-N1-N2-C3 -36°; N1-N2-C3-S4 -72°; S4-C5-N6-H21 77°; C5-C7-N8-O9 125°; C11-C12-C13-O14 7° | 0.51 |
| 3 | H16-N1-N2-C3 66°; N1-N2-C3-S4 -80°; S4-C5-N6-H21 -52°; C5-C7-N8-O9 143°; C11-C12-C13-O14 -2°; hydrogen bond N6-H···O10 2.30 Å | 1.95 |
| 4 | H16-N1-N2-C3 88°; N1-N2-C3-S4 -176°; S4-C5-N6-H21 -169°; C5-C7-N8-O9 144°; C11-C12-C13-O14 114°; hydrogen bond N6-H···O10 2.30 Å | 2.59 |
| 5 | H16-N1-N2-C3 -30°; N1-N2-C3-S4 -71°; S4-C5-N6-H21 178°; C5-C7-N8-O9 84°; C11-C12-C13-O14 6° | 3.21 |

### NN[C@@H]1S[C@H](C=O)C[C@@H]([N+](=O)[O-])[C@H](N)S1

| conformer | shape | relative energy (kcal/mol) |
| --- | --- | --- |
| 1 | H16-N1-N2-C3 -86°; N1-N2-C3-S4 -166°; S4-C5-C6-O7 -119°; C8-C9-N10-O11 42°; C9-C13-N14-H26 47° | 0.00 |
| 2 | H16-N1-N2-C3 -152°; N1-N2-C3-S4 -71°; S4-C5-C6-O7 -123°; C8-C9-N10-O11 72°; C9-C13-N14-H26 176° | 2.59 |
| 3 | H16-N1-N2-C3 85°; N1-N2-C3-S4 -60°; S4-C5-C6-O7 126°; C8-C9-N10-O11 72°; C9-C13-N14-H26 172° | 3.19 |
| 4 | H16-N1-N2-C3 -145°; N1-N2-C3-S4 -156°; S4-C5-C6-O7 -163°; C8-C9-N10-O11 59°; C9-C13-N14-H26 -58° | 3.40 |
| 5 | H16-N1-N2-C3 -154°; N1-N2-C3-S4 -68°; S4-C5-C6-O7 125°; C8-C9-N10-O11 -159°; C9-C13-N14-H26 -82° | 3.86 |

### NN[C@@H]1S[C@@H](CC(=O)C2NCCCN2)[C@@H]2CCC[C@@H]2[C@@H]1F

| conformer | shape | relative energy (kcal/mol) |
| --- | --- | --- |
| 1 | H22-N1-N2-C3 80°; N1-N2-C3-S4 -60°; S4-C5-C6-C7 -70°; C5-C6-C7-O8 121°; C6-C7-C9-N10 102° | 0.00 |
| 2 | H22-N1-N2-C3 81°; N1-N2-C3-S4 -58°; S4-C5-C6-C7 -75°; C5-C6-C7-O8 -23°; C6-C7-C9-N10 152° | 0.35 |
| 3 | H22-N1-N2-C3 -37°; N1-N2-C3-S4 48°; S4-C5-C6-C7 -156°; C5-C6-C7-O8 26°; C6-C7-C9-N10 80°; hydrogen bond N14-H···O8 2.19 Å | 4.31 |
| 4 | H22-N1-N2-C3 95°; N1-N2-C3-S4 -161°; S4-C5-C6-C7 -155°; C5-C6-C7-O8 20°; C6-C7-C9-N10 94° | 4.77 |
| 5 | H22-N1-N2-C3 -37°; N1-N2-C3-S4 47°; S4-C5-C6-C7 -69°; C5-C6-C7-O8 -44°; C6-C7-C9-N10 61°; hydrogen bond N14-H···O8 2.16 Å | 4.80 |